**Bond dissociation enthalpy by substituent, calculated (isolated molecules, 298.15 K, from a machine-learned potential, ±2 kJ/mol)**

substituent	molecule	product	bond dissociation enthalpy (kJ/mol)
2-furyl	O=S(=O)(O)Cc1ccco1	O=S(=O)(O)[CH]c1ccco1 + [H]	361
4-aminophenyl	Nc1ccc(CS(=O)(=O)O)cc1	Nc1ccc([CH]S(=O)(=O)O)cc1 + [H]	375
isopropenyl	C=C(C)CS(=O)(=O)O	C=C(C)[CH]S(=O)(=O)O + [H]	381
4-chlorophenyl	O=S(=O)(O)Cc1ccc(Cl)cc1	O=S(=O)(O)[CH]c1ccc(Cl)cc1 + [H]	386
4-(trifluoromethyl)phenyl	O=S(=O)(O)Cc1ccc(C(F)(F)F)cc1	O=S(=O)(O)[CH]c1ccc(C(F)(F)F)cc1 + [H]	389
mercapto	O=S(=O)(O)CS	O=S(=O)(O)[CH]S + [H]	390
methylthio	CSCS(=O)(=O)O	CS[CH]S(=O)(=O)O + [H]	390
4-pyridyl	O=S(=O)(O)Cc1ccncc1	O=S(=O)(O)[CH]c1ccncc1 + [H]	390
hydroxy	O=S(=O)(O)CO	O=S(=O)(O)[CH]O + [H]	395
cyclopropyl	O=S(=O)(O)CC1CC1	O=S(=O)(O)[CH]C1CC1 + [H]	411
dihydroxyboryl	O=S(=O)(O)CB(O)O	O=S(=O)(O)[CH]B(O)O + [H]	415
methoxycarbonyl	COC(=O)CS(=O)(=O)O	COC(=O)[CH]S(=O)(=O)O + [H]	416
silyl	O=S(=O)(O)C[SiH3]	O=S(=O)(O)[CH][SiH3] + [H]	419
isopropyl	CC(C)CS(=O)(=O)O	CC(C)[CH]S(=O)(=O)O + [H]	419
methyl	CCS(=O)(=O)O	C[CH]S(=O)(=O)O + [H]	421
fluoro	O=S(=O)(O)CF	O=S(=O)(O)[CH]F + [H]	424
methylsulfinyl	CS(=O)CS(=O)(=O)O	CS(=O)[CH]S(=O)(=O)O + [H]	427
nitro	O=[N+]([O-])CS(=O)(=O)O	O=[N+]([O-])[CH]S(=O)(=O)O + [H]	427
methoxymethyl	COCCS(=O)(=O)O	COC[CH]S(=O)(=O)O + [H]	431
methylsulfonyl	CS(=O)(=O)CS(=O)(=O)O	CS(=O)(=O)[CH]S(=O)(=O)O + [H]	438

substituent	molecule	product	bond dissociation enthalpy (kJ/mol)
H	CNS(=O)(=O)CCc1ccccc1	CNS(=O)(=O)[CH]Cc1ccccc1 + [H]	410
acetoxy	CC(=O)OCNS(=O)(=O)CCc1ccccc1	CC(=O)OCNS(=O)(=O)[CH]Cc1ccccc1 + [H]	411
aminomethyl	NCCNS(=O)(=O)CCc1ccccc1	NCCNS(=O)(=O)[CH]Cc1ccccc1 + [H]	412
dimethylamino	CN(C)CNS(=O)(=O)CCc1ccccc1	CN(C)CNS(=O)(=O)[CH]Cc1ccccc1 + [H]	412
formyl	O=CCNS(=O)(=O)CCc1ccccc1	O=CCNS(=O)(=O)[CH]Cc1ccccc1 + [H]	414
acetyl	CC(=O)CNS(=O)(=O)CCc1ccccc1	CC(=O)CNS(=O)(=O)[CH]Cc1ccccc1 + [H]	415
methoxycarbonyl	COC(=O)CNS(=O)(=O)CCc1ccccc1	COC(=O)CNS(=O)(=O)[CH]Cc1ccccc1 + [H]	415
carboxy	O=C(O)CNS(=O)(=O)CCc1ccccc1	O=C(O)CNS(=O)(=O)[CH]Cc1ccccc1 + [H]	416
ethynyl	C#CCNS(=O)(=O)CCc1ccccc1	C#CCNS(=O)(=O)[CH]Cc1ccccc1 + [H]	416
trifluoromethyl	O=S(=O)(CCc1ccccc1)NCC(F)(F)F	O=S(=O)([CH]Cc1ccccc1)NCC(F)(F)F + [H]	417
bromo	O=S(=O)(CCc1ccccc1)NCBr	O=S(=O)([CH]Cc1ccccc1)NCBr + [H]	418
carbamoyl	NC(=O)CNS(=O)(=O)CCc1ccccc1	NC(=O)CNS(=O)(=O)[CH]Cc1ccccc1 + [H]	418
methoxy	COCNS(=O)(=O)CCc1ccccc1	COCNS(=O)(=O)[CH]Cc1ccccc1 + [H]	419
chloro	O=S(=O)(CCc1ccccc1)NCCl	O=S(=O)([CH]Cc1ccccc1)NCCl + [H]	419
cyano	N#CCNS(=O)(=O)CCc1ccccc1	N#CCNS(=O)(=O)[CH]Cc1ccccc1 + [H]	419
methylsulfonyl	CS(=O)(=O)CNS(=O)(=O)CCc1ccccc1	CS(=O)(=O)CNS(=O)(=O)[CH]Cc1ccccc1 + [H]	419
methyl	CCNS(=O)(=O)CCc1ccccc1	CCNS(=O)(=O)[CH]Cc1ccccc1 + [H]	419
ethyl	CCCNS(=O)(=O)CCc1ccccc1	CCCNS(=O)(=O)[CH]Cc1ccccc1 + [H]	419
fluoro	O=S(=O)(CCc1ccccc1)NCF	O=S(=O)([CH]Cc1ccccc1)NCF + [H]	421
nitro	O=[N+]([O-])CNS(=O)(=O)CCc1ccccc1	O=[N+]([O-])CNS(=O)(=O)[CH]Cc1ccccc1 + [H]	423